# Computed geometry and vibrations (gas phase, Å, at the energy minimum)

## C[C@H]1[C@@H](N(C)C)CO[C@H]1NO, C7H16N2O2

Harmonic vibrations (cm^-1): 55, 117, 128, 168, 207, 251, 261, 269, 273, 284, 290, 360, 376, 407, 484, 530, 544, 641, 663, 755, 818, 844, 877, 927, 958, 1004, 1012, 1062, 1066, 1071, 1093, 1119, 1125, 1147, 1164, 1192, 1204, 1241, 1257, 1290, 1317, 1324, 1349, 1356, 1389, 1411, 1416, 1429, 1440, 1444, 1474, 1495, 1496, 1499, 1504, 1511, 1514, 1520, 1536, 2890, 2936, 2943, 3020, 3030, 3061, 3071, 3086, 3087, 3104, 3132, 3135, 3138, 3146, 3478, 3687
Zero-point energy: 633.4 kJ/mol
Entropy at 298.15 K (vibrations below 60 cm^-1 counted as 60): 434.4 J/(mol K)
Rotational constants (GHz): 2.264, 0.704, 0.623

27
C[C@H]1[C@@H](N(C)C)CO[C@H]1NO
O 1.074 -1.200 -1.460
H -1.054 2.038 1.308
H -0.425 -1.940 -2.716
N -0.120 0.197 1.677
H 0.123 -1.963 0.221
H -1.796 -0.915 -0.629
C -0.409 1.572 2.049
H -2.221 0.416 -1.693
C 0.559 0.054 -1.941
C -1.721 0.162 -0.762
H 0.855 -1.472 2.495
H 0.508 2.177 2.139
H 1.401 0.719 -2.159
H -0.251 1.720 -0.882
C 0.923 -1.267 -0.042
H 1.488 0.746 0.434
N -0.103 -0.127 -3.204
C 0.694 -0.419 2.712
H 1.675 0.072 2.816
C 0.557 0.150 0.396
H 0.175 -0.347 3.666
H 1.861 -1.621 0.382
H -2.246 0.632 0.067
O -0.950 -1.269 -3.177
H 0.602 -0.330 -3.905
C -0.274 0.633 -0.800
H -0.924 1.585 3.007

## C[C@H]1[C@@H](NO)OC[C@@H]1N(C)C, C7H16N2O2

Harmonic vibrations (cm^-1): 43, 103, 139, 177, 201, 210, 262, 268, 288, 290, 317, 339, 390, 426, 496, 505, 530, 565, 624, 711, 823, 862, 917, 932, 966, 1016, 1046, 1065, 1071, 1080, 1100, 1109, 1127, 1133, 1169, 1200, 1243, 1252, 1273, 1284, 1314, 1331, 1338, 1362, 1377, 1385, 1409, 1416, 1420, 1444, 1474, 1496, 1501, 1502, 1510, 1511, 1516, 1521, 1522, 2913, 2938, 2943, 3004, 3034, 3040, 3085, 3087, 3089, 3108, 3125, 3128, 3134, 3136, 3481, 3721
Zero-point energy: 633.2 kJ/mol
Entropy at 298.15 K (vibrations below 60 cm^-1 counted as 60): 436.4 J/(mol K)
Rotational constants (GHz): 2.215, 0.662, 0.556

27
C[C@H]1[C@@H](NO)OC[C@@H]1N(C)C
H -1.063 -3.642 -0.134
H -0.624 -1.094 2.333
C -0.464 1.719 -0.593
N -0.667 -1.643 0.306
O 0.206 1.167 -1.734
H 0.871 2.223 1.880
H 0.921 3.143 -0.335
H 0.675 -0.732 -2.295
C -0.423 -2.837 -0.490
H -1.077 -2.767 2.012
C -0.418 -1.957 1.704
H 1.976 1.384 0.778
H -0.125 3.322 -2.308
C -0.016 -0.227 -1.625
H -0.973 0.677 1.211
C 1.085 1.271 1.398
O -0.456 3.831 -1.556
H -1.046 -0.472 -1.908
H 0.623 -2.271 1.876
H 1.251 -0.820 0.024
H 1.321 0.541 2.171
H -1.541 1.699 -0.786
C 0.192 -0.555 -0.140
N -0.091 3.079 -0.401
H -0.660 -2.655 -1.536
H 0.624 -3.171 -0.422
C -0.099 0.787 0.571

## C[C@@H]1[C@@H](N(C)C)CO[C@H]1NO, C7H16N2O2

Harmonic vibrations (cm^-1): 46, 88, 141, 169, 190, 225, 232, 239, 275, 284, 360, 374, 408, 442, 451, 508, 532, 650, 720, 749, 847, 858, 886, 937, 950, 964, 1024, 1038, 1060, 1065, 1099, 1117, 1123, 1134, 1155, 1168, 1196, 1227, 1247, 1280, 1302, 1311, 1329, 1343, 1375, 1398, 1412, 1417, 1444, 1465, 1475, 1491, 1495, 1504, 1506, 1509, 1514, 1526, 1532, 2942, 2949, 2956, 3015, 3034, 3037, 3098, 3102, 3107, 3119, 3137, 3145, 3155, 3162, 3466, 3597
Zero-point energy: 633.0 kJ/mol
Entropy at 298.15 K (vibrations below 60 cm^-1 counted as 60): 436.0 J/(mol K)
Rotational constants (GHz): 1.380, 0.978, 0.867

27
C[C@@H]1[C@@H](N(C)C)CO[C@H]1NO
H 2.676 -1.710 -1.050
O -0.909 -0.388 -1.813
H -0.111 -1.250 1.254
N 0.825 1.143 -2.314
C 0.300 1.403 1.748
H -1.736 -0.090 2.592
H 1.217 -2.613 -0.652
H -2.734 0.181 1.151
H 2.207 -1.928 0.637
H -2.222 1.550 2.123
O 0.387 2.131 -1.384
H -0.137 2.288 2.206
C 1.030 -0.457 -0.432
H 1.666 0.368 -0.132
C 1.827 -1.754 -0.369
C 0.510 -0.177 -1.852
H 0.294 1.312 -3.164
C -0.251 -0.544 0.419
C -1.219 -1.093 -0.623
H -2.269 -0.929 -0.406
H -0.411 1.779 -0.952
N -0.715 0.752 0.925
H -1.057 -2.168 -0.755
C -1.913 0.581 1.738
H 1.139 1.729 1.142
H 0.662 0.743 2.550
H 0.944 -0.860 -2.588